Reaction enthalpies from bond strengths (calculated, gas phase, 298.15 K, bond dissociation enthalpies in kcal/mol, ±0.5 kcal/mol)

N#CC(CC=O)N=O + hydrogen peroxide (OO) → O=CCC(O)N=O + N#CO; broken C-C in N#CC(CC=O)N=O 84.9, O-O in hydrogen peroxide (OO) 50.1; formed C-O in O=CCC(O)N=O 68.9, C-O in N#CO 117.6; ΔH 135.0 - 186.5 = -51.5 kcal/mol

O=Cc1nnc(Br)s1 + chloromethane (CCl) → acetaldehyde (CC=O) + Clc1nnc(Br)s1; broken C-C in O=Cc1nnc(Br)s1 97.7, C-Cl in chloromethane (CCl) 83.6; formed C-C in acetaldehyde (CC=O) 84.4, C-Cl in Clc1nnc(Br)s1 93.4; ΔH 181.3 - 177.8 = 3.5 kcal/mol